Bond lengths and angles, computed (isolated molecules, atoms numbered as in the SMILES, hydrogens last)

COC(=O)N1CC[C@]2(/C=N/O)CCC[C@H]3CCCC[C@@]312:

bond: length (Å)
- C1-O2: 1.428
- O2-C3: 1.356
- C3=O4: 1.216
- C3-N5: 1.352
- N5-C6: 1.460
- C6-C7: 1.512
- C7-C8: 1.536
- C8-C9: 1.505
- C9=N10: 1.272
- N10-O11: 1.406
- C8-C12: 1.535
- C12-C13: 1.536
- C13-C14: 1.536
- C14-C15: 1.523
- C15-C16: 1.534
- C16-C17: 1.521
- C17-C18: 1.521
- C18-C19: 1.524
- C19-C20: 1.539
- C20-N5: 1.487
- C20-C8: 1.588
- C20-C15: 1.553
- C1-H21: 1.087
- C1-H22: 1.084
- C1-H23: 1.087
- C6-H24: 1.086
- C6-H25: 1.092
- C7-H26: 1.088
- C7-H27: 1.087
- C9-H28: 1.088
- O11-H29: 0.959
- C12-H30: 1.091
- C12-H31: 1.092
- C13-H32: 1.090
- C13-H33: 1.090
- C14-H34: 1.091
- C14-H35: 1.091
- C15-H36: 1.090
- C16-H37: 1.093
- C16-H38: 1.092
- C17-H39: 1.091
- C17-H40: 1.093
- C18-H41: 1.094
- C18-H42: 1.091
- C19-H43: 1.091
- C19-H44: 1.090

angle: value (degrees)
- C1-O2-C3: 113.7
- O2-C3-O4: 122.5
- O2-C3-N5: 110.8
- O4-C3-N5: 126.6
- C3-N5-C6: 122.3
- C3-N5-C20: 122.9
- C6-N5-C20: 114.0
- N5-C6-C7: 102.4
- C6-C7-C8: 104.9
- C7-C8-C9: 110.7
- C7-C8-C12: 110.7
- C7-C8-C20: 105.0
- C9-C8-C12: 106.8
- C9-C8-C20: 111.1

COC(=O)N1CC[C@]2(/C=N\O)CCC[C@H]3CCCC[C@]312:

bond: length (Å)
- C1-O2: 1.429
- O2-C3: 1.353
- C3=O4: 1.215
- C3-N5: 1.355
- N5-C6: 1.488
- C6-C7: 1.557
- C7-C8: 1.534
- C8-C9: 1.527
- C9=N10: 1.277
- N10-O11: 1.410
- C8-C12: 1.523
- C12-C13: 1.553
- C13-C14: 1.554
- C14-C15: 1.523
- C15-C16: 1.523
- C16-C17: 1.530
- C17-C18: 1.528
- C18-C19: 1.534
- C19-C20: 1.551
- C20-N5: 1.486
- C20-C8: 1.554
- C20-C15: 1.547
- C1-H21: 1.087
- C1-H22: 1.084
- C1-H23: 1.087
- C6-H24: 1.085
- C6-H25: 1.089
- C7-H26: 1.088
- C7-H27: 1.085
- C9-H28: 1.081
- O11-H29: 0.960
- C12-H30: 1.086
- C12-H31: 1.092
- C13-H32: 1.091
- C13-H33: 1.090
- C14-H34: 1.087
- C14-H35: 1.091
- C15-H36: 1.099
- C16-H37: 1.092
- C16-H38: 1.087
- C17-H39: 1.091
- C17-H40: 1.095
- C18-H41: 1.093
- C18-H42: 1.091
- C19-H43: 1.092
- C19-H44: 1.088

angle: value (degrees)
- C1-O2-C3: 113.8
- O2-C3-O4: 122.7
- O2-C3-N5: 110.9
- O4-C3-N5: 126.4
- C3-N5-C6: 120.8
- C3-N5-C20: 125.8
- C6-N5-C20: 105.5
- N5-C6-C7: 105.8
- C6-C7-C8: 101.5
- C7-C8-C9: 104.5
- C7-C8-C12: 124.8
- C7-C8-C20: 99.8
- C9-C8-C12: 108.2
- C9-C8-C20: 109.9